## Computed electron affinities of radicals (gas phase, 298.15 K, from a machine-learned potential, ±0.6 kcal/mol)

radical: anion, electron affinity (kcal/mol)
- CC1=C[N]C=C1OCO: Cc1c[n-]cc1OCO, 51.8
- Cc1c[nH]cc1OC[O]: Cc1c[nH]cc1OC[O-], 57.4
- Cc1cc(B([O])O)c([N+](=O)[O-])n1C(C)C: Cc1cc(B([O-])O)c([N+](=O)[O-])n1C(C)C, 73.1
- Cc1cc(B([O])O)cc(C(=O)O)c1: Cc1cc(B([O-])O)cc(C(=O)O)c1, 80.9
- Cc1cc(B(O)O)cc(C([O])=O)c1: Cc1cc(B(O)O)cc(C(=O)[O-])c1, 80.0
- Cc1cc(B([O])O)co1: Cc1cc(B([O-])O)co1, 74.2
- Cc1cc(Br)nnc1[CH]C(=O)c1cccc(C(C)(C)C)c1: Cc1cc(Br)nnc1[CH-]C(=O)c1cccc(C(C)(C)C)c1, 66.6
- Cc1cc(C([O])=O)co1: Cc1cc(C(=O)[O-])co1, 81.4
- Cc1cc(C(F)(F)C([NH])=O)c(C)nc1F: Cc1cc(C(F)(F)C([NH-])=O)c(C)nc1F, 85.6
- Cc1cc(C(F)(F)F)c([N]CC=NO)[nH]1: Cc1cc(C(F)(F)F)c([N-]CC=NO)[nH]1, 39.0
- Cc1cc(C(F)(F)F)c(NCC=N[O])[nH]1: Cc1cc(C(F)(F)F)c(NCC=N[O-])[nH]1, 63.4
- CC1=CC(C(F)(F)F)=C(NCC=NO)[N]1: Cc1cc(C(F)(F)F)c(NCC=NO)[n-]1, 50.4